Computed geometry (gas phase, Å, at the energy minimum):

29
C11H14N2O2
H -0.272 -1.210 1.462
C 2.332 0.806 -0.767
H 1.360 2.003 1.734
H -0.888 -0.600 -2.961
C -0.412 0.901 1.193
C -2.379 2.274 1.200
H 0.139 4.131 2.039
H 1.295 -2.926 1.123
N 3.318 1.180 -0.295
C 0.293 -0.411 0.983
H -3.446 2.394 1.059
H -1.905 -1.948 -2.431
C 0.291 2.040 1.575
C 1.066 0.343 -1.326
O 1.351 -1.862 -0.666
H -0.152 -2.182 -2.596
H 1.285 -0.374 1.430
C 1.046 -3.039 0.067
H 1.660 -3.827 -0.358
C -1.787 1.033 1.006
C -0.396 3.238 1.743
C -0.934 -1.477 -2.314
H -0.007 -3.304 -0.033
N -1.710 3.374 1.561
H 0.367 1.178 -1.360
O -0.831 -1.116 -0.944
H -2.384 0.185 0.706
H 1.244 -0.013 -2.339
C 0.459 -0.793 -0.492
SMILES: COC(CC#N)(Cc1ccncc1)OC

44
C15H22N4O2Si
H -2.574 -3.124 1.922
H 0.412 1.992 0.055
C -0.390 0.017 0.361
H 3.910 1.341 1.164
C 0.626 0.976 0.365
N 3.920 3.595 -2.277
H -0.224 -1.982 -1.714
C -1.617 -2.638 2.078
C 3.255 1.567 -1.893
C -3.379 0.192 1.167
H -0.752 -3.597 -2.257
H 0.717 -3.409 -1.293
C 1.256 -1.597 1.159
H 3.796 4.215 -0.332
H -1.409 2.554 -1.393
C 1.932 0.674 0.756
O -1.796 -4.265 -0.059
C -0.295 -3.034 -1.450
C 2.993 1.746 0.724
C 2.243 -0.617 1.159
H 1.484 -2.610 1.465
H -1.751 -1.718 2.641
N 3.704 3.438 -0.963
N 3.655 2.454 -2.846
H -3.559 -0.871 1.321
H 2.973 0.560 -2.138
H -0.975 -3.316 2.644
C -2.102 2.323 -0.583
H -4.331 0.653 0.894
H -2.780 -1.498 -1.545
C 3.280 2.191 -0.672
C -0.038 -1.284 0.760
H 3.252 -0.863 1.466
H -3.095 2.644 -0.901
N -1.031 -2.314 0.783
H -1.823 2.925 0.283
H -3.614 -0.039 -2.070
H -1.937 -0.302 -2.540
H -3.060 0.628 2.115
H 2.406 2.675 2.335
Si -2.135 0.496 -0.192
C -1.105 -3.272 -0.200
C -2.653 -0.431 -1.727
O 2.609 2.925 1.430
SMILES: CC(=O)N(C)c1ccc([C@H](O)c2cnn[nH]2)cc1[Si](C)(C)C